# Computed geometry (gas phase, Å, at the energy minimum)

18
C5H9NO2S
H -1.03 -2.65 -1.35
H -1.05 3.27 -0.06
O 0.93 -2.27 -1.57
C 0.41 0.48 -0.96
C 0.10 1.78 -0.81
H -1.41 1.73 0.54
H 1.59 -1.67 1.03
H 0.77 2.52 -1.22
H 1.43 0.08 1.38
O -1.31 0.21 1.82
H 1.34 0.21 -1.43
S -0.67 -0.99 1.22
C -0.19 -1.95 -1.24
H -1.56 -0.37 -0.82
C -0.52 -0.62 -0.60
H 1.15 -1.13 2.68
N -1.05 2.28 -0.23
C 1.07 -0.92 1.62
SMILES: C[S@@](=O)[C@H](C=O)/C=C\N

17
C5H8O3S
C 1.50 0.51 1.03
H -0.32 -1.65 1.20
H 2.10 -0.61 -0.60
H -0.26 1.14 1.48
C 0.06 0.08 -1.03
H 0.20 2.30 -0.88
H 2.49 0.42 1.47
H 0.10 -0.60 -1.89
C -1.16 -1.80 0.53
O 0.67 1.21 1.81
O -1.73 0.76 0.82
H -0.93 -2.54 -0.24
C 1.28 -0.06 -0.17
O -0.34 1.72 -2.74
H -2.05 -2.10 1.08
C -0.04 1.49 -1.59
S -1.57 -0.26 -0.27
SMILES: C[S@@](=O)[C@@H](C=O)/C=C\O

28
C11H13NO2S
H -0.42 -0.74 0.98
S -2.38 -1.93 1.66
C -1.44 0.55 2.35
H 4.64 1.25 -1.67
C 2.70 0.73 -2.00
C 2.26 1.00 -0.71
H 2.09 0.24 -4.00
H -0.38 -2.50 2.82
C 0.41 0.42 -2.68
H -3.20 0.22 0.04
N 4.07 0.70 -2.29
H 2.97 1.25 0.07
C 1.76 0.44 -2.99
C -1.49 0.61 -1.11
H -1.84 -3.28 3.50
C -0.05 0.66 -1.38
H -2.43 0.93 2.65
C -1.44 -0.42 1.19
H 0.59 1.22 0.60
C -2.12 0.17 -0.01
H -2.13 0.93 -1.93
O -3.71 -1.47 2.13
H -1.50 -1.56 3.86
O -0.43 0.89 2.92
C -1.42 -2.35 3.11
H 4.29 0.87 -3.25
C 0.90 0.97 -0.40
H -0.31 0.20 -3.46
SMILES: C[S@@](=O)[C@H](C=O)/C=C\c1ccc(N)cc1

28
C11H11NO4S
H 2.04 -1.69 -1.38
C -1.43 1.07 -1.86
C 0.87 -3.29 0.43
H 0.15 -3.78 1.10
O 1.63 -3.94 -0.25
H 3.62 -2.54 0.57
H 3.64 -0.77 0.27
C -2.53 1.82 -1.46
C -0.54 1.15 0.38
C -2.61 2.22 -0.14
H -1.35 0.75 -2.89
O 1.86 0.08 2.17
S 2.02 -1.36 1.89
H -3.31 2.10 -2.16
H -0.08 -1.41 0.84
C 1.26 -1.17 -0.84
C -1.63 1.90 0.79
H -1.73 2.26 1.81
C 0.88 -1.78 0.46
N -3.76 3.02 0.29
C 3.57 -1.55 1.02
H 1.03 0.14 -2.43
O -4.61 3.29 -0.55
C -0.44 0.71 -0.94
H 0.25 0.93 1.09
C 0.68 -0.11 -1.43
H 4.35 -1.43 1.77
O -3.81 3.38 1.46
SMILES: C[S@@](=O)[C@H](C=O)/C=C\c1ccc([N+](=O)[O-])cc1

23
C9H10O3S
C 0.90 -3.02 0.52
C -0.35 2.69 1.39
H 0.37 -3.56 1.28
C 0.87 -0.01 -1.38
H -3.36 1.10 0.24
H 1.58 0.30 -2.14
H 0.41 2.86 0.62
H -1.52 -0.48 -0.03
O -2.51 2.36 -1.07
S -0.62 0.93 1.59
C 1.17 -1.30 -0.81
H 2.99 -2.00 -1.77
C -1.24 0.57 -0.12
C -2.48 1.40 -0.34
H -0.24 1.74 -1.66
C 2.21 -2.15 -1.06
H 0.01 3.04 2.35
O 0.36 -1.82 0.16
C 2.03 -3.27 -0.19
C -0.17 0.81 -1.12
O -1.78 0.78 2.51
H 2.65 -4.15 -0.11
H -1.28 3.19 1.13
SMILES: C[S@@](=O)[C@@H](C=O)/C=C\c1ccco1

23
C9H10O3S
H -0.66 -0.56 2.04
H -3.57 1.00 -2.34
H -0.17 -1.06 3.68
C 0.04 -0.39 2.85
O 1.34 2.62 2.00
C -0.75 -0.33 -1.72
H 0.03 0.64 3.18
C 1.83 0.52 0.96
S 1.68 -0.82 2.26
C 0.63 0.59 0.09
C -2.40 -0.69 -3.19
H 2.72 0.16 0.43
C -2.72 0.35 -2.39
H 1.16 -1.07 -1.09
C 2.16 1.79 1.70
H -0.53 -1.96 -3.15
H -0.10 1.35 0.32
H -3.00 -1.09 -3.99
C 0.42 -0.30 -0.89
O -1.73 0.59 -1.49
O 1.55 -2.09 1.51
C -1.12 -1.14 -2.76
H 3.21 1.90 2.01
SMILES: C[S@@](=O)[C@H](C=O)/C=C/c1ccco1